# Reaction energies, computed (isolated molecules, 298.15 K, machine-learned potential, ±0.7 kcal/mol)

| reaction | type | reaction enthalpy (kcal/mol) | ΔG (kcal/mol) |
| --- | --- | --- | --- |
| CC(C)(C)c1cnc(C2CC2)nc1 + chlorine, ClCl ⇌ CC(C)(CCl)c1cnc(C2CC2)nc1 + hydrogen chloride, Cl | chlorination of a saturated carbon | -28.1 | -27.3 |
| CC(C)(C)c1cnc(C2CC2)nc1 + chlorine, ClCl ⇌ CC(C)(C)c1cnc(C2CC2)nc1Cl + hydrogen chloride, Cl | chlorination of the aromatic ring | -28.6 | -27.8 |
| C=CCCCCOC(F)(F)F + hydrogen bromide, Br ⇌ CC(Br)CCCCOC(F)(F)F | addition of hydrogen bromide to the C=C bond | -19.8 | -9.0 |
| C=CCCCCOC(F)(F)F + hydrogen chloride, Cl ⇌ FC(F)(F)OCCCCCCCl | addition of hydrogen chloride to the C=C bond | -14.7 | -4.3 |
| CCCN(C)C(=O)CS(C)(=O)=O + methane, C ⇌ ethane, CC + CCN(C)C(=O)CS(C)(=O)=O | exchange of groups with methane | 3.6 | 2.0 |
| CCCN(C)C(=O)CS(C)(=O)=O + water, O ⇌ CCCNC + CS(=O)(=O)CC(=O)O | hydrolysis of the C(=O)-N bond | 10.9 | 8.5 |
| COCC=CC=Nc1ccco1 + chlorine, ClCl ⇌ COCC=CC=Nc1cc(Cl)co1 + hydrogen chloride, Cl | chlorination of the aromatic ring | -25.5 | -24.6 |
| COCC=CC=Nc1ccco1 + methane, C ⇌ C=CCOC + CC=Nc1ccco1 | exchange of groups with methane | 8.8 | 6.5 |
| CC(=O)NC1CCCCO1 + methane, C ⇌ ethane, CC + O=CNC1CCCCO1 | exchange of groups with methane | 8.9 | 8.7 |
| CC(=O)NC1CCCCO1 + chlorine, ClCl ⇌ CC(=O)NC1OCCCC1Cl + hydrogen chloride, Cl | chlorination of a saturated carbon | -30.4 | -29.7 |
| OC(CS)CC1CC1 + methane, C ⇌ CCS + (2-hydroxyethyl)cyclopropane, OCCC1CC1 | exchange of groups with methane | 7.5 | 5.1 |
| OC(CS)CC1CC1 ⇌ SC=CCC1CC1 + water, O | loss of water | 11.0 | -0.8 |